# Geometry (computed, isolated molecules, Å, at the energy minimum)

49
C17H25N5OS
C 0.98 2.87 -0.69
H -0.57 0.91 -1.48
N 0.32 -0.90 0.08
C -3.94 5.59 2.68
C 1.36 -1.51 -0.31
H -4.30 6.08 3.57
H 0.22 -4.66 1.23
C 1.24 -4.96 0.98
H 3.81 -4.15 -2.44
H 1.11 2.85 -1.77
H 0.28 -3.26 -0.72
H -0.63 2.99 0.73
H 3.27 -6.56 -0.33
H -4.84 3.09 0.81
S 1.89 1.47 0.06
C 3.20 -4.51 -0.37
C 1.31 -5.97 -0.16
N -2.79 3.57 -0.73
H 0.58 -5.73 -0.93
C 2.08 -3.81 0.43
C -3.09 4.28 0.43
H -2.03 -0.12 0.04
N -4.66 4.55 2.24
C -1.41 3.53 -1.20
H 2.32 -1.00 -0.43
H 1.54 -3.92 -2.43
C -2.34 5.35 0.91
H -1.43 5.67 0.42
H -2.22 6.85 2.45
H -1.03 4.54 -1.29
H 1.71 -5.37 1.87
C 3.36 -3.63 -1.60
C 0.36 0.51 0.39
H 1.40 3.80 -0.30
C 1.33 -2.97 -0.65
H 0.11 0.61 1.45
N 2.67 -5.84 -0.72
H 2.47 -3.17 1.22
O -2.02 0.84 -0.01
C -0.48 2.70 -0.31
H 3.98 -2.76 -1.36
H -3.20 2.65 -0.73
H 1.13 -7.00 0.15
H -1.41 3.10 -2.21
H 4.13 -4.60 0.20
C -2.78 6.01 2.05
C -4.24 3.93 1.15
N 2.01 -3.18 -1.94
C -0.72 1.21 -0.43

Structure: O[C@H]1[C@H](CNc2cccnc2)CS[C@@H]1/N=C/[C@H]1NC[C@@H]2NCC[C@H]12

49
C17H25N5OS
H -2.38 -2.12 2.81
H 3.54 0.21 -0.22
H 4.27 -3.60 -4.02
H -3.34 0.40 3.06
C -4.29 4.39 3.75
H 4.38 -3.98 -2.30
H 2.05 -3.29 -3.81
H -5.10 6.30 3.16
H -4.56 3.67 0.05
C -2.80 0.72 2.16
H -3.40 1.66 0.43
C 4.43 -1.87 -2.67
H -3.49 2.42 4.01
H -4.23 4.65 4.80
H 6.44 -1.42 -2.67
C 5.43 -0.32 -1.22
N 5.69 -1.56 -2.01
C 2.12 -1.89 -2.28
H -1.52 0.57 -1.56
H -3.36 -0.95 0.94
C 3.89 -0.12 -1.20
C -3.98 2.85 1.95
C 3.98 -3.27 -3.02
C 3.42 -1.51 -1.60
H 5.82 -0.46 -0.21
C 0.99 -2.11 -1.32
C -4.78 5.32 2.84
C -1.11 -1.59 -0.40
C -4.48 3.86 1.11
C -1.70 -1.53 2.20
H 5.93 0.55 -1.65
H 1.13 -2.93 -0.60
H 1.82 -1.12 -3.00
H -0.59 0.25 0.56
C -1.50 -0.23 0.18
C -3.88 3.14 3.31
N -3.64 1.62 1.40
H 3.58 0.61 -1.94
O -2.11 0.58 -0.80
N -4.87 5.06 1.53
H 4.24 -1.22 -3.54
H 3.59 -2.20 -0.77
H -0.98 -1.04 2.85
H -1.96 -1.98 -0.95
S -0.81 -2.66 1.06
N 2.50 -3.18 -2.91
C -2.44 -0.51 1.34
N -0.05 -1.39 -1.35
H -1.87 1.21 2.50

Structure: O[C@H]1[C@H](CNc2cccnc2)CS[C@@H]1/N=C/[C@@H]1NC[C@@H]2NCC[C@@H]12

49
C17H25N5OS
C 1.20 -1.49 -0.96
H 2.53 -0.10 0.06
H -2.61 3.47 1.75
H 1.26 -4.51 2.89
H 3.00 -2.63 -0.68
H -0.72 -2.10 -0.17
H -0.64 -2.11 -1.94
C -0.07 2.79 0.85
C 0.62 0.82 -0.36
H 4.02 -7.24 -0.05
H -4.85 3.87 1.07
H 1.57 -1.11 -1.92
H -1.88 5.29 -0.59
H -2.58 2.36 -0.49
H -1.98 2.48 -2.85
N 2.38 -6.22 2.70
O 1.09 -0.83 1.34
H 1.74 -3.46 -1.57
H 3.54 -7.88 2.30
H 1.13 1.42 -1.11
C -1.84 4.31 -0.08
C -2.63 3.36 -0.95
C 2.87 -5.43 0.07
H 0.31 4.59 -0.15
H -1.95 4.26 -2.77
C 1.47 -0.39 0.06
C -1.79 3.33 -2.20
C -2.71 4.38 1.16
N -0.43 3.23 -1.62
C 1.87 -5.10 2.21
C 3.14 -6.97 1.88
C 1.92 -2.81 -0.71
H -4.47 5.48 0.46
N 0.33 1.59 0.84
N -3.96 3.93 -0.89
H 0.76 -0.03 1.79
H 3.07 -5.13 -0.95
H -4.68 3.25 -1.10
S -0.90 0.12 -1.12
C -0.31 -1.60 -1.04
C 3.40 -6.61 0.57
H -2.53 5.24 1.80
N 1.45 -3.47 0.49
C -0.42 3.78 -0.25
C 2.07 -4.64 0.90
C -4.12 4.45 0.50
H 0.26 3.66 -2.20
H 1.25 -2.82 1.24
H -0.19 3.23 1.84

Structure: O[C@H]1[C@@H](CNc2cccnc2)CS[C@H]1/N=C\[C@H]1NC[C@@H]2NCC[C@@H]12

17
C6H9NO
H 1.91 -0.49 -0.03
C -0.62 -0.01 0.75
O 1.51 -1.14 -2.95
C 1.47 0.17 -0.77
H -1.54 -1.72 -0.07
C -0.31 0.83 1.95
H -1.74 -1.49 1.76
H 2.11 1.02 -0.97
H -0.71 1.83 1.83
H -0.72 0.39 2.86
H 0.77 0.93 2.08
C -0.04 0.49 -0.53
H -1.16 -0.40 -2.28
C -1.34 -1.13 0.81
H -0.25 1.56 -0.65
N -0.32 -0.28 -1.74
C 0.99 -0.56 -2.04

Structure: C=C(C)[C@H]1CC(=O)N1

15
C4H6ClNO3
H -1.88 2.01 1.20
H 1.56 0.58 -0.17
H -0.89 -1.68 -0.85
Cl 0.40 2.23 1.73
C -1.00 0.08 0.89
C -1.15 1.35 1.67
O -0.69 0.34 -0.39
C 1.10 -1.07 -1.32
H -1.44 1.11 2.69
H -0.76 -0.55 -2.22
O 1.48 -2.02 -1.98
O -1.14 -1.02 1.35
C -0.39 -0.79 -1.22
H 2.90 -0.37 -0.72
N 1.91 -0.22 -0.66

Structure: NC(=O)COC(=O)CCl

34
C14H18N2
H -2.54 2.06 -1.02
C -2.46 1.42 1.68
C 1.46 -0.76 0.20
N -1.79 0.13 1.57
H -2.23 -0.27 -1.80
H 4.42 -0.03 -1.29
H -4.11 1.35 -1.36
C -3.25 1.30 -0.69
H 4.62 -2.18 -1.98
C 1.49 0.21 1.20
H 4.47 1.66 0.49
H -1.72 2.19 1.45
H 0.65 0.27 1.88
C 3.63 0.98 0.42
C 2.54 -0.88 -0.70
H -0.66 0.56 -0.10
H 2.58 1.82 2.09
H -2.41 -0.61 1.89
H -4.44 0.89 1.05
C 3.62 -2.45 -2.31
H -2.75 1.56 2.72
H 0.65 -2.79 0.08
H -3.30 -0.86 -0.54
C -1.42 -0.17 0.19
H 1.56 -2.23 -2.10
C 3.61 0.01 -0.58
C 0.35 -1.74 0.14
C 2.53 -1.90 -1.76
C -2.58 -0.07 -0.79
H 3.53 -3.18 -3.09
C 2.57 1.08 1.31
N -0.91 -1.53 0.16
H -4.06 2.59 0.84
C -3.66 1.59 0.75

Structure: C=Cc1ccccc1/C=N\[C@H]1CCCCN1